Bonds broken and formed (computed, isolated molecules, 298.15 K, bond dissociation enthalpies in kJ/mol, from a machine-learned potential, ±1.8 kJ/mol):

C=CC(=O)C(N)=O + [H][H] (hydrogen) -> NC=O (formamide) + C=CC=O (acrolein)
Broken: C-C in C=CC(=O)C(N)=O 332.2, H-H in [H][H] (hydrogen) 435.4
Formed: C-H in NC=O (formamide) 392.6, C-H in C=CC=O (acrolein) 379.0
ΔH = 767.6 - 771.6 = -4.0 kJ/mol